Computed enthalpies of homolysis of Cc1ccc(CC#N)cc1 (gas phase, 298.15 K, from a machine-learned potential, ±2 kJ/mol)

| bond | radicals formed | enthalpy of homolysis (kJ/mol) |
| --- | --- | --- |
| C-C | methyl radical ([CH3]) + N#CCc1cc[c]cc1 | 431.8 |
| C-C | Cc1cc[c]cc1 + [CH2]C#N | 398.0 |
| C-C | [CH2]c1ccc(C)cc1 + [C]#N | 448.1 |
| C-H | [CH2]c1ccc(CC#N)cc1 + hydrogen atom ([H]) | 372.8 |
| C-H | Cc1[c]cc(CC#N)cc1 + hydrogen atom ([H]) | 472.1 |
| C-H | Cc1c[c]c(CC#N)cc1 + hydrogen atom ([H]) | 472.4 |
| C-H | Cc1ccc([CH]C#N)cc1 + hydrogen atom ([H]) | 340.0 |